Reaction energies, computed (gas phase, 298.15 K, ±0.02 to 0.05 eV)

| reaction | type | ΔH (eV) |
| --- | --- | --- |
| C=CC(CC(C=C)c1ccc(N)cc1)C(=O)O + ClCl → C=CC(CC(Cl)(C=C)c1ccc(N)cc1)C(=O)O + Cl | chlorination of a saturated carbon | -1.221 |
| C=CC(CC(C=C)c1ccc(N)cc1)C(=O)O → C=CCCC(C=C)c1ccc(N)cc1 + O=C=O | loss of carbon dioxide | -0.271 |
| C=CC(CC(C=C)c1ccc(N)cc1)C(=O)O + C → C=CC(CC)c1ccc(N)cc1 + C=CCC(=O)O | exchange of groups with methane | 0.208 |
| C=CC(CC(C=C)c1ccc(N)cc1)C(=O)O + C=CC=C → C=CC(CC(C(=O)O)C1CC=CCC1)c1ccc(N)cc1 | Diels-Alder reaction with 1,3-butadiene | -1.708 |
| C=CC(CC(C=C)c1ccc(N)cc1)C(=O)O + ClCl → C=CC(CC(C=C)c1ccc(N)c(Cl)c1)C(=O)O + Cl | chlorination of the aromatic ring | -1.324 |
| C=CC(CC(C=C)c1ccc(N)cc1)C(=O)O + C → C=CCCC(C=C)c1ccc(N)cc1 + CC(=O)O | exchange of groups with methane | 0.123 |
| C=CC(CC(C=C)c1ccc(N)cc1)C(=O)O + CO → C=CC(CC(C=C)c1ccc(N)cc1)C(=O)OC + O | esterification with methanol | -0.217 |
| C=CC(CC(C=C)c1ccc(N)cc1)C(=O)O + Cl → C=CC(CC(CCCl)c1ccc(N)cc1)C(=O)O | addition of hydrogen chloride to the C=C bond | -0.668 |
| CC(C)(C)COC(=O)NCc1ccccc1 + O → CC(C)(C)COC(=O)O + NCc1ccccc1 | hydrolysis of the C(=O)-N bond | 0.374 |
| CC(C)(C)COC(=O)NCc1ccccc1 + ClCl → CC(C)(C)COC(=O)NCc1cccc(Cl)c1 + Cl | chlorination of the aromatic ring | -1.304 |
| CC(C)(C)COC(=O)NCc1ccccc1 + O[N+](=O)[O-] → CC(C)(C)COC(=O)NCc1cccc([N+](=O)[O-])c1 + O | nitration of the aromatic ring with nitric acid | -1.350 |
| CC(C)(C)COC(=O)NCc1ccccc1 + ClCl → CC(C)(C)COC(=O)NC(Cl)c1ccccc1 + Cl | chlorination of a saturated carbon | -1.318 |
| CC(C)(C)COC(=O)NCc1ccccc1 + ClCl → CC(C)(C)COC(=O)NCc1ccc(Cl)cc1 + Cl | chlorination of the aromatic ring | -1.277 |
| CC(C)(C)COC(=O)NCc1ccccc1 + ClCl → CC(C)(C)C(Cl)OC(=O)NCc1ccccc1 + Cl | chlorination of a saturated carbon | -1.362 |
| CC(C)(C)COC(=O)NCc1ccccc1 + C → CC(C)C + CCOC(=O)NCc1ccccc1 | exchange of groups with methane | 0.223 |
| CC(C)(C)COC(=O)NCc1ccccc1 + O → CC(C)(C)CO + O=C(O)NCc1ccccc1 | hydrolysis of the C(=O)-O bond | 0.182 |
| COCC(C)(C)F + ClCl → CC(C)(F)COCCl + Cl | chlorination of a saturated carbon | -1.384 |
| COCC(C)(C)F + ClCl → COC(Cl)C(C)(C)F + Cl | chlorination of a saturated carbon | -1.420 |
| COCC(C)(C)F + C → CC + COCC(C)F | exchange of groups with methane | 0.352 |
| CCNc1cccc(OC(C)=O)c1 + ClCl → CC(=O)Oc1cccc(NC(C)Cl)c1 + Cl | chlorination of a saturated carbon | -1.486 |
| CCNc1cccc(OC(C)=O)c1 + C → CC + CCNc1cccc(OC=O)c1 | exchange of groups with methane | 0.435 |
| CCNc1cccc(OC(C)=O)c1 + O → CC(=O)O + CCNc1cccc(O)c1 | hydrolysis of the C(=O)-O bond | -0.097 |
| CCNc1cccc(OC(C)=O)c1 + ClCl → CCNc1cccc(OC(=O)CCl)c1 + Cl | chlorination of a saturated carbon | -0.992 |
| CCNc1cccc(OC(C)=O)c1 + ClCl → CCNc1cc(OC(C)=O)ccc1Cl + Cl | chlorination of the aromatic ring | -1.318 |
| CCNc1cccc(OC(C)=O)c1 + O[N+](=O)[O-] → CCNc1cccc(OC(C)=O)c1[N+](=O)[O-] + O | nitration of the aromatic ring with nitric acid | -1.219 |
| CCNc1cccc(OC(C)=O)c1 + O[N+](=O)[O-] → CCNc1ccc([N+](=O)[O-])c(OC(C)=O)c1 + O | nitration of the aromatic ring with nitric acid | -1.262 |
| CCNc1cccc(OC(C)=O)c1 + ClCl → CCNc1cccc(OC(C)=O)c1Cl + Cl | chlorination of the aromatic ring | -1.289 |
| C#CCOC(=O)C(O)Cc1ccccc1 + O[N+](=O)[O-] → C#CCOC(=O)C(O)Cc1cccc([N+](=O)[O-])c1 + O | nitration of the aromatic ring with nitric acid | -1.351 |
| C#CCOC(=O)C(O)Cc1ccccc1 + ClCl → C#CC(Cl)OC(=O)C(O)Cc1ccccc1 + Cl | chlorination of a saturated carbon | -1.158 |
| C#CCOC(=O)C(O)Cc1ccccc1 + C → C#CCOC(=O)CO + CCc1ccccc1 | exchange of groups with methane | 0.317 |
| C#CCOC(=O)C(O)Cc1ccccc1 + ClCl → C#CCOC(=O)C(O)C(Cl)c1ccccc1 + Cl | chlorination of a saturated carbon | -1.185 |
| C#CCOC(=O)C(O)Cc1ccccc1 + C → C#CCOC(C)=O + OCCc1ccccc1 | exchange of groups with methane | 0.230 |
| C#CCOC(=O)C(O)Cc1ccccc1 + O → C#CCO + O=C(O)C(O)Cc1ccccc1 | hydrolysis of the C(=O)-O bond | 0.148 |
| C#CCOC(=O)C(O)Cc1ccccc1 + O[N+](=O)[O-] → C#CCOC(=O)C(O)Cc1ccccc1[N+](=O)[O-] + O | nitration of the aromatic ring with nitric acid | -1.241 |
| C#CCOC(=O)C(O)Cc1ccccc1 + ClCl → C#CCOC(=O)C(O)Cc1cccc(Cl)c1 + Cl | chlorination of the aromatic ring | -1.334 |
| COC(C)(OC)Oc1ccccc1 + ClCl → COC(C)(OCCl)Oc1ccccc1 + Cl | chlorination of a saturated carbon | -1.325 |
| COC(C)(OC)Oc1ccccc1 + C → CC + COC(OC)Oc1ccccc1 | exchange of groups with methane | 0.266 |
| COC(C)(OC)Oc1ccccc1 + O[N+](=O)[O-] → COC(C)(OC)Oc1ccc([N+](=O)[O-])cc1 + O | nitration of the aromatic ring with nitric acid | -1.363 |
| COC(C)(OC)Oc1ccccc1 + ClCl → COC(C)(OC)Oc1cccc(Cl)c1 + Cl | chlorination of the aromatic ring | -1.277 |
| COC(C)(OC)Oc1ccccc1 + O[N+](=O)[O-] → COC(C)(OC)Oc1cccc([N+](=O)[O-])c1 + O | nitration of the aromatic ring with nitric acid | -1.329 |
| COC(C)(OC)Oc1ccccc1 + ClCl → COC(CCl)(OC)Oc1ccccc1 + Cl | chlorination of a saturated carbon | -1.095 |
| COC(C)(OC)Oc1ccccc1 + ClCl → COC(C)(OC)Oc1ccccc1Cl + Cl | chlorination of the aromatic ring | -1.255 |
| FC(F)(F)Oc1ncccn1 + O[N+](=O)[O-] → O=[N+]([O-])c1cnc(OC(F)(F)F)nc1 + O | nitration of the aromatic ring with nitric acid | -1.076 |
| FC(F)(F)Oc1ncccn1 + ClCl → FC(F)(F)Oc1ncc(Cl)cn1 + Cl | chlorination of the aromatic ring | -1.140 |
| FC(F)(F)Oc1ncccn1 + O[N+](=O)[O-] → O=[N+]([O-])c1ccnc(OC(F)(F)F)n1 + O | nitration of the aromatic ring with nitric acid | -1.068 |
| FC(F)(F)Oc1ncccn1 + ClCl → FC(F)(F)Oc1nccc(Cl)n1 + Cl | chlorination of the aromatic ring | -1.294 |
| CCc1cccc(C=CCBr)c1 + O[N+](=O)[O-] → CCc1ccc([N+](=O)[O-])c(C=CCBr)c1 + O | nitration of the aromatic ring with nitric acid | -1.177 |
| CCc1cccc(C=CCBr)c1 + N → CCc1cccc(C=CCN)c1 + Br | exchange of bromine for amino | 0.248 |
| CCc1cccc(C=CCBr)c1 + Cl → CCc1cccc(C=CCCl)c1 + Br | exchange of bromine for chlorine | 0.121 |
| CCc1cccc(C=CCBr)c1 + [H][H] → CCc1cccc(CCCBr)c1 | hydrogenation of the C=C bond | -1.195 |
| CCc1cccc(C=CCBr)c1 + ClCl → CCc1cc(Cl)cc(C=CCBr)c1 + Cl | chlorination of the aromatic ring | -1.280 |
| CCc1cccc(C=CCBr)c1 + O[N+](=O)[O-] → CCc1cc(C=CCBr)ccc1[N+](=O)[O-] + O | nitration of the aromatic ring with nitric acid | -1.226 |
| CCc1cccc(C=CCBr)c1 + Cl → CCc1cccc(C(Cl)CCBr)c1 | addition of hydrogen chloride to the C=C bond | -0.575 |
| CCc1cccc(C=CCBr)c1 + C=CC=C → CCc1cccc(C2CC=CCC2CBr)c1 | Diels-Alder reaction with 1,3-butadiene | -1.681 |